# Bond lengths and angles (calculated, gas phase, atoms numbered as in the SMILES, hydrogens last)

## C[C@H]1[C@H](O)[C@@]1(F)NC(=O)c1ccc(B(O)O)c(C(F)(F)F)c1NO

{"bond": "C1-C2", "length_angstrom": 1.504}
{"bond": "C2-C3", "length_angstrom": 1.518}
{"bond": "C3-O4", "length_angstrom": 1.387}
{"bond": "C3-C5", "length_angstrom": 1.493}
{"bond": "C5-F6", "length_angstrom": 1.368}
{"bond": "C5-N7", "length_angstrom": 1.402}
{"bond": "N7-C8", "length_angstrom": 1.368}
{"bond": "C8=O9", "length_angstrom": 1.219}
{"bond": "C8-C10", "length_angstrom": 1.499}
{"bond": "C10:C11", "length_angstrom": 1.385}
{"bond": "C11:C12", "length_angstrom": 1.389}
{"bond": "C12:C13", "length_angstrom": 1.394}
{"bond": "C13-B14", "length_angstrom": 1.581}
{"bond": "B14-O15", "length_angstrom": 1.361}
{"bond": "B14-O16", "length_angstrom": 1.358}
{"bond": "C13:C17", "length_angstrom": 1.408}
{"bond": "C17-C18", "length_angstrom": 1.507}
{"bond": "C18-F19", "length_angstrom": 1.332}
{"bond": "C18-F20", "length_angstrom": 1.357}
{"bond": "C18-F21", "length_angstrom": 1.335}
{"bond": "C17:C22", "length_angstrom": 1.399}
{"bond": "C22-N23", "length_angstrom": 1.425}
{"bond": "N23-O24", "length_angstrom": 1.442}
{"bond": "C5-C2", "length_angstrom": 1.498}
{"bond": "C22:C10", "length_angstrom": 1.401}

{"angle": "C1-C2-C3", "value_degrees": 120.6}
{"angle": "C1-C2-C5", "value_degrees": 121.8}
{"angle": "C3-C2-C5", "value_degrees": 59.4}
{"angle": "C2-C3-O4", "value_degrees": 120.9}
{"angle": "C2-C3-C5", "value_degrees": 59.7}
{"angle": "O4-C3-C5", "value_degrees": 116.6}
{"angle": "C3-C5-F6", "value_degrees": 116.3}
{"angle": "C3-C5-N7", "value_degrees": 120.6}
{"angle": "C3-C5-C2", "value_degrees": 61.0}
{"angle": "F6-C5-N7", "value_degrees": 113.4}
{"angle": "F6-C5-C2", "value_degrees": 115.1}
{"angle": "N7-C5-C2", "value_degrees": 120.9}
{"angle": "C5-N7-C8", "value_degrees": 126.2}
{"angle": "N7-C8-O9", "value_degrees": 120.5}

## C[C@H]1[C@@H](O)[C@]1(F)NC(=O)c1ccc(B(O)O)c(C(F)(F)F)c1NO

{"bond": "C1-C2", "length_angstrom": 1.503}
{"bond": "C2-C3", "length_angstrom": 1.521}
{"bond": "C3-O4", "length_angstrom": 1.388}
{"bond": "C3-C5", "length_angstrom": 1.492}
{"bond": "C5-F6", "length_angstrom": 1.391}
{"bond": "C5-N7", "length_angstrom": 1.406}
{"bond": "N7-C8", "length_angstrom": 1.400}
{"bond": "C8=O9", "length_angstrom": 1.207}
{"bond": "C8-C10", "length_angstrom": 1.499}
{"bond": "C10:C11", "length_angstrom": 1.390}
{"bond": "C11:C12", "length_angstrom": 1.385}
{"bond": "C12:C13", "length_angstrom": 1.397}
{"bond": "C13-B14", "length_angstrom": 1.581}
{"bond": "B14-O15", "length_angstrom": 1.363}
{"bond": "B14-O16", "length_angstrom": 1.355}
{"bond": "C13:C17", "length_angstrom": 1.398}
{"bond": "C17-C18", "length_angstrom": 1.503}
{"bond": "C18-F19", "length_angstrom": 1.349}
{"bond": "C18-F20", "length_angstrom": 1.340}
{"bond": "C18-F21", "length_angstrom": 1.333}
{"bond": "C17:C22", "length_angstrom": 1.408}
{"bond": "C22-N23", "length_angstrom": 1.406}
{"bond": "N23-O24", "length_angstrom": 1.418}
{"bond": "C5-C2", "length_angstrom": 1.497}
{"bond": "C22:C10", "length_angstrom": 1.399}

{"angle": "C1-C2-C3", "value_degrees": 121.4}
{"angle": "C1-C2-C5", "value_degrees": 120.3}
{"angle": "C3-C2-C5", "value_degrees": 59.3}
{"angle": "C2-C3-O4", "value_degrees": 121.1}
{"angle": "C2-C3-C5", "value_degrees": 59.6}
{"angle": "O4-C3-C5", "value_degrees": 118.8}
{"angle": "C3-C5-F6", "value_degrees": 112.2}
{"angle": "C3-C5-N7", "value_degrees": 122.9}
{"angle": "C3-C5-C2", "value_degrees": 61.2}
{"angle": "F6-C5-N7", "value_degrees": 112.3}
{"angle": "F6-C5-C2", "value_degrees": 114.8}
{"angle": "N7-C5-C2", "value_degrees": 124.4}
{"angle": "C5-N7-C8", "value_degrees": 120.3}
{"angle": "N7-C8-O9", "value_degrees": 121.0}